Vibrations, computed (isolated molecules, harmonic):

c1ccc(OCSSCc2ccncc2)cc1, C13H13NOS2:

Vibrational wavenumbers, cm⁻¹: 19, 36, 48, 57, 80, 92, 121, 173, 182, 239, 292, 310, 337, 366, 386, 418, 483, 486, 520, 528, 572, 578, 623, 675, 695, 699, 703, 759, 766, 792, 828, 833, 839, 887, 901, 903, 957, 979, 982, 999, 1004, 1009, 1015, 1043, 1072, 1090, 1104, 1106, 1156, 1172, 1196, 1230, 1240, 1245, 1258, 1279, 1284, 1325, 1354, 1361, 1367, 1443, 1469, 1477, 1493, 1530, 1532, 1611, 1638, 1646, 1650, 3037, 3052, 3126, 3149, 3168, 3171, 3186, 3190, 3193, 3198, 3203, 3212, 3224
Zero-point energy: 6.363 eV
Entropy at 298.15 K (vibrations below 60 cm^-1 counted as 60): 528.7 J/(mol K)
Rotational constants (GHz): 0.480, 0.369, 0.250

CN[C@H](F)[C@H](C)c1ncncc1Cl, C8H11ClFN3:

Vibrational wavenumbers, cm⁻¹: 19, 52, 80, 117, 152, 162, 197, 217, 227, 251, 285, 314, 401, 428, 432, 450, 507, 596, 599, 653, 712, 759, 798, 853, 895, 942, 945, 992, 1004, 1046, 1064, 1114, 1130, 1159, 1175, 1183, 1206, 1242, 1250, 1309, 1314, 1363, 1376, 1408, 1423, 1439, 1467, 1478, 1498, 1506, 1513, 1518, 1539, 1584, 1610, 3030, 3048, 3097, 3104, 3115, 3128, 3138, 3143, 3187, 3196, 3577
Zero-point energy: 5.189 eV
Entropy at 298.15 K (vibrations below 60 cm^-1 counted as 60): 472.2 J/(mol K)
Rotational constants (GHz): 1.068, 0.507, 0.421

CC(C)(COc1cccnc1)[C@H]1CCCSC1, C14H21NOS:

Vibrational wavenumbers, cm⁻¹: 22, 40, 45, 82, 118, 128, 175, 195, 206, 239, 245, 252, 276, 296, 301, 347, 358, 384, 418, 431, 467, 477, 506, 520, 545, 615, 638, 694, 720, 759, 797, 817, 832, 840, 859, 881, 904, 926, 946, 953, 956, 957, 991, 994, 1009, 1033, 1043, 1055, 1074, 1088, 1095, 1115, 1127, 1127, 1178, 1212, 1219, 1237, 1250, 1264, 1273, 1287, 1304, 1304, 1310, 1324, 1341, 1368, 1379, 1386, 1396, 1403, 1414, 1429, 1460, 1463, 1471, 1485, 1492, 1494, 1506, 1514, 1517, 1519, 1533, 1622, 1639, 3005, 3018, 3027, 3028, 3033, 3034, 3037, 3044, 3051, 3076, 3087, 3101, 3105, 3109, 3114, 3123, 3129, 3180, 3196, 3199, 3212
Zero-point energy: 8.977 eV
Entropy at 298.15 K (vibrations below 60 cm^-1 counted as 60): 540.2 J/(mol K)
Rotational constants (GHz): 0.724, 0.227, 0.194

CC(=O)N[C@H](O)[C@H](O)CCF, C6H12FNO3:

Vibrational wavenumbers, cm⁻¹: 44, 55, 66, 92, 100, 137, 179, 236, 254, 284, 368, 411, 431, 456, 487, 504, 537, 566, 602, 654, 730, 856, 909, 966, 976, 1001, 1051, 1064, 1077, 1093, 1132, 1138, 1185, 1231, 1261, 1277, 1282, 1321, 1347, 1380, 1397, 1405, 1418, 1431, 1469, 1475, 1492, 1505, 1524, 1563, 1722, 2997, 3011, 3052, 3057, 3069, 3107, 3132, 3134, 3166, 3631, 3708, 3825
Zero-point energy: 5.209 eV
Entropy at 298.15 K (vibrations below 60 cm^-1 counted as 60): 464.3 J/(mol K)
Rotational constants (GHz): 2.717, 0.486, 0.426

CC(=O)N[C@H](O)[C@@H](O)CCF, C6H12FNO3:

Vibrational wavenumbers, cm⁻¹: 44, 55, 62, 76, 120, 140, 177, 247, 279, 311, 320, 410, 455, 502, 531, 545, 568, 634, 671, 768, 803, 807, 892, 927, 975, 1020, 1022, 1062, 1073, 1108, 1117, 1125, 1166, 1233, 1270, 1277, 1302, 1334, 1359, 1393, 1405, 1413, 1429, 1451, 1470, 1475, 1481, 1498, 1521, 1572, 1736, 3047, 3058, 3059, 3074, 3081, 3102, 3138, 3138, 3164, 3583, 3642, 3698
Zero-point energy: 5.233 eV
Entropy at 298.15 K (vibrations below 60 cm^-1 counted as 60): 460.5 J/(mol K)
Rotational constants (GHz): 1.928, 0.576, 0.525

CC(C)C[C@H](O)[SiH3], C5H14OSi:

Vibrational wavenumbers, cm⁻¹: 45, 100, 130, 149, 206, 230, 252, 285, 296, 337, 393, 424, 448, 617, 637, 781, 841, 860, 932, 937, 957, 961, 966, 974, 994, 1080, 1118, 1158, 1201, 1230, 1260, 1317, 1327, 1363, 1384, 1404, 1409, 1423, 1472, 1494, 1501, 1511, 1518, 2233, 2244, 2261, 2993, 3008, 3024, 3026, 3051, 3064, 3095, 3102, 3110, 3114, 3837
Zero-point energy: 4.903 eV
Entropy at 298.15 K (vibrations below 60 cm^-1 counted as 60): 409.2 J/(mol K)
Rotational constants (GHz): 3.791, 1.021, 0.953